Calculated conformers (isolated molecules, atoms numbered as in the SMILES, hydrogens last, ±0.1 kcal/mol)

**CN(C)c1cccc(C=O)c1NO[C@H](C[N+](=O)[O-])[C@@H]1NC[C@@H]1N**

conformer: shape | relative energy (kcal/mol)
1: C1-N2-C4-C5 -20°; C7-C8-C9-O10 30°; C8-C11-N12-O13 40°; C11-N12-O13-C14 -148°; N12-O13-C14-C15 -79° | 0.00
2: C1-N2-C4-C5 -107°; C7-C8-C9-O10 -23°; C8-C11-N12-O13 -45°; C11-N12-O13-C14 -64°; N12-O13-C14-C15 -80° | 1.48
3: C1-N2-C4-C5 -109°; C7-C8-C9-O10 -24°; C8-C11-N12-O13 -47°; C11-N12-O13-C14 -71°; N12-O13-C14-C15 -115°; hydrogen bond N12-H···O18 2.14 Å | 2.13
4: C1-N2-C4-C5 16°; C7-C8-C9-O10 169°; C8-C11-N12-O13 -81°; C11-N12-O13-C14 -95°; N12-O13-C14-C15 -69°; hydrogen bond N12-H···O10 1.99 Å | 3.44
5: C1-N2-C4-C5 22°; C7-C8-C9-O10 152°; C8-C11-N12-O13 -46°; C11-N12-O13-C14 169°; N12-O13-C14-C15 -76° | 4.40

**CC[C@]1(/C=N/O)O[C@](C(N)=O)(S(N)(=O)=O)O[C@]1(S)OC(F)(F)F**

1: C1-C2-C3-C4 57°; C2-C3-C4-N5 -123°; C4-N5-O6-H30 -178°; O7-C8-C9-N10 15°; C8-C9-N10-H31 176°; hydrogen bond N10-H···N5 2.13 Å; hydrogen bond N13-H···O11 2.13 Å | 0.00
2: C1-C2-C3-C4 64°; C2-C3-C4-N5 -128°; C4-N5-O6-H30 -176°; O7-C8-C9-N10 11°; C8-C9-N10-H31 -9°; hydrogen bond N13-H···O11 2.18 Å | 0.47
3: C1-C2-C3-C4 -71°; C2-C3-C4-N5 -7°; C4-N5-O6-H30 179°; O7-C8-C9-N10 125°; C8-C9-N10-H31 171°; hydrogen bond N13-H···O11 2.23 Å | 1.37
4: C1-C2-C3-C4 68°; C2-C3-C4-N5 20°; C4-N5-O6-H30 -179°; O7-C8-C9-N10 -11°; C8-C9-N10-H31 -4°; hydrogen bond N13-H···O11 2.25 Å | 1.73
5: C1-C2-C3-C4 61°; C2-C3-C4-N5 27°; C4-N5-O6-H30 179°; O7-C8-C9-N10 -168°; C8-C9-N10-H31 -174°; hydrogen bond N10-H···O15 2.04 Å | 5.84

**CC[C@]1(/C=N/O)O[C@@](C(N)=O)(S(N)(=O)=O)O[C@]1(S)OC(F)(F)F**

1: C1-C2-C3-C4 67°; C2-C3-C4-N5 27°; C4-N5-O6-H30 -180°; O7-C8-C9-N10 -130°; C8-C9-N10-H31 -6°; hydrogen bond N13-H···O11 2.24 Å | 0.00
2: C1-C2-C3-C4 63°; C2-C3-C4-N5 22°; C4-N5-O6-H30 179°; O7-C8-C9-N10 2°; C8-C9-N10-H31 3°; hydrogen bond N13-H···O11 2.16 Å | 0.56
3: C1-C2-C3-C4 -56°; C2-C3-C4-N5 -103°; C4-N5-O6-H30 176°; O7-C8-C9-N10 -121°; C8-C9-N10-H31 -177°; hydrogen bond N13-H···N5 2.21 Å | 0.68
4: C1-C2-C3-C4 64°; C2-C3-C4-N5 24°; C4-N5-O6-H30 179°; O7-C8-C9-N10 3°; C8-C9-N10-H31 2°; hydrogen bond N13-H···O11 2.17 Å | 2.13
5: C1-C2-C3-C4 64°; C2-C3-C4-N5 22°; C4-N5-O6-H30 178°; O7-C8-C9-N10 3°; C8-C9-N10-H31 176°; hydrogen bond N13-H···O11 2.17 Å | 2.97